# Bonds broken and formed (calculated, isolated molecules, 298.15 K, bond dissociation enthalpies in kJ/mol, ±2 kJ/mol)

NC(Cl)Cc1ccco1 + C → CC(N)Cl + Cc1ccco1
Broken: C-C in NC(Cl)Cc1ccco1 301.9, C-H in C 438.0
Formed: C-C in CC(N)Cl 369.1, C-H in Cc1ccco1 364.0
ΔH = 739.9 - 733.1 = 6.8 kJ/mol

Nc1ccc(CC(Cl)c2ccc(Cl)cc2)cc1 + [H][H] → Clc1ccccc1 + Nc1ccc(CCCl)cc1
Broken: C-C in Nc1ccc(CC(Cl)c2ccc(Cl)cc2)cc1 428.1, H-H in [H][H] 435.4
Formed: C-H in Clc1ccccc1 474.5, C-H in Nc1ccc(CCCl)cc1 410.0
ΔH = 863.5 - 884.5 = -21.0 kJ/mol

O=C(O)CC(Cl)Cc1ccncc1 + BrBr → Brc1ccncc1 + O=C(O)CC(Cl)CBr
Broken: C-C in O=C(O)CC(Cl)Cc1ccncc1 430.8, Br-Br in BrBr 192.5
Formed: C-Br in Brc1ccncc1 339.1, C-Br in O=C(O)CC(Cl)CBr 294.5
ΔH = 623.3 - 633.6 = -10.3 kJ/mol

O=CCC(Cl)C(F)F + Cl → FC(F)C(Cl)CCl + C=O
Broken: C-C in O=CCC(Cl)C(F)F 347.6, Cl-H in Cl 431.1
Formed: C-Cl in FC(F)C(Cl)CCl 345.4, C-H in C=O 368.5
ΔH = 778.7 - 713.9 = 64.8 kJ/mol

O=[N+]([O-])CC(Cl)CF + C → CC(C(Cl)CF)[N+](=O)[O-] + [H][H]
Broken: C-H in O=[N+]([O-])CC(Cl)CF 414.5, C-H in C 438.0
Formed: C-C in CC(C(Cl)CF)[N+](=O)[O-] 376.0, H-H in [H][H] 435.4
ΔH = 852.5 - 811.4 = 41.1 kJ/mol